A distorted molecule, computed positions (Å) and forces (kJ/mol/Å, ±0.9). Atoms in the order of the SMILES, hydrogens last

C#CC[C@H](O)C(=O)C[Si](C)(C)C

Energy above the relaxed shape: 31.2 kJ/mol

atom  x (Å)   y (Å)   z (Å)   Fx (kJ/mol/Å)  Fy (kJ/mol/Å)  Fz (kJ/mol/Å)
C1    -0.678  -0.137  3.778   193.7          -37.1          205.3
C2    -1.492  0.004   2.939   -237.2         52.9           -250.9
C3    -2.503  0.226   1.888   -81.1          45.0           86.4
C4    -1.964  0.686   0.530   70.1           -146.8         -10.1
O5    -2.989  1.145   -0.259  -57.3          131.6          35.4
C6    -1.317  -0.547  -0.166  -26.2          96.7           -28.0
O7    -1.958  -1.043  -1.081  44.1           -18.9          37.1
C8    0.059   -0.940  0.233   -48.0          15.0           -85.4
Si9   1.306   -0.151  -0.960  72.7           0.1            -41.9
C10   1.169   -0.978  -2.662  -172.0         151.3          114.9
C11   3.043   -0.468  -0.276  -111.8         -130.4         36.5
C12   1.003   1.712   -1.071  129.8          -72.7          -69.0
H13   0.033   -0.277  4.550   8.5            -1.0           6.1
H14   -3.193  1.044   2.204   50.3           -53.0          -2.7
H15   -3.151  -0.664  1.785   38.7           28.2           -12.6
H16   -1.222  1.466   0.682   11.2           9.3            1.4
H17   -3.189  0.493   -0.919  3.5            -77.5          -49.8
H18   0.288   -0.635  1.229   10.7           20.6           70.7
H19   0.156   -2.000  0.126   16.0           -70.3          -0.5
H20   0.096   -0.891  -2.948  66.7           -5.9           -11.6
H21   1.402   -2.000  -2.608  44.8           -131.4         -1.6
H22   1.787   -0.454  -3.356  36.6           19.9           -58.8
H23   3.798   -0.088  -0.925  57.4           36.2           -42.0
H24   3.135   -0.043  0.714   19.2           23.4           23.9
H25   3.206   -1.570  -0.163  -10.8          79.5           -14.5
H26   0.024   1.909   -1.473  -31.4          33.8           -17.6
H27   1.137   2.169   -0.105  -12.6          23.9           36.1
H28   1.807   2.125   -1.740  -85.7          -22.4          43.6